# Reaction enthalpies from bond strengths (computed, isolated molecules, 298.15 K, bond dissociation enthalpies in kcal/mol, machine-learned potential, ±0.5 kcal/mol)

CC(=O)OCC(O)CCO + O (water) -> CC(=O)OCC(O)CCOO + [H][H] (hydrogen); broken O-H in CC(=O)OCC(O)CCO 107.1, O-H in O (water) 118.6; formed O-O in CC(=O)OCC(O)CCOO 45.4, H-H in [H][H] (hydrogen) 104.1; ΔH 225.7 - 149.5 = 76.2 kcal/mol

NCC=CS + N (ammonia) -> NC=CS + CN (methylamine); broken C-C in NCC=CS 93.9, N-H in N (ammonia) 107.2; formed C-N in NC=CS 104.4, C-H in CN (methylamine) 92.7; ΔH 201.1 - 197.1 = 4.0 kcal/mol